## Computed reaction enthalpies from bond strengths (gas phase, 298.15 K, bond dissociation enthalpies in kJ/mol, ±3 kJ/mol)

Cc1cccc(S(=O)(=O)NCC2CC2)c1 + N -> Cc1cccc(S(=O)(=O)NCN)c1 + C1CC1; broken C-C in Cc1cccc(S(=O)(=O)NCC2CC2)c1 397.8, N-H in N 448.6; formed C-N in Cc1cccc(S(=O)(=O)NCN)c1 354.8, C-H in C1CC1 454.7; ΔH 846.4 - 809.5 = 36.9 kJ/mol

Cc1cccc(S(=O)(=O)NCCN)c1 + OO -> CO + NCCNS(=O)(=O)c1cccc(O)c1; broken C-C in Cc1cccc(S(=O)(=O)NCCN)c1 434.5, O-O in OO 209.5; formed C-O in CO 384.1, C-O in NCCNS(=O)(=O)c1cccc(O)c1 468.5; ΔH 644.0 - 852.6 = -208.6 kJ/mol

Cc1cccc(S(=O)(=O)NCN(C)C)c1 + C -> CCNS(=O)(=O)c1cccc(C)c1 + CNC; broken C-N in Cc1cccc(S(=O)(=O)NCN(C)C)c1 324.6, C-H in C 438.0; formed C-C in CCNS(=O)(=O)c1cccc(C)c1 358.6, N-H in CNC 392.6; ΔH 762.6 - 751.2 = 11.4 kJ/mol